Relaxed molecules, calculated positions (Å). Atoms in the order of the SMILES, hydrogens last

O=C(O)[C@H]1C=C[C@H](Cc2ccccc2)C=C1:

O1: at (2.494, 2.782, -1.827)
C2: at (1.508, 2.122, -2.017)
O3: at (0.916, 2.036, -3.228)
C4: at (0.792, 1.272, -0.988)
C5: at (1.471, 1.362, 0.347)
C6: at (0.789, 1.362, 1.490)
C7: at (-0.704, 1.259, 1.558)
C8: at (-1.144, -0.160, 2.019)
C9: at (-0.728, -1.244, 1.066)
C10: at (0.515, -1.866, 1.188)
C11: at (0.930, -2.822, 0.268)
C12: at (0.104, -3.172, -0.795)
C13: at (-1.144, -2.569, -0.921)
C14: at (-1.554, -1.615, 0.003)
C15: at (-1.334, 1.619, 0.247)
C16: at (-0.673, 1.618, -0.908)
H17: at (1.437, 2.592, -3.820)
H18: at (0.870, 0.243, -1.367)
H19: at (2.549, 1.430, 0.344)
H20: at (1.326, 1.410, 2.430)
H21: at (-1.069, 1.951, 2.324)
H22: at (-0.713, -0.346, 3.004)
H23: at (-2.230, -0.164, 2.133)
H24: at (1.165, -1.595, 2.010)
H25: at (1.897, -3.293, 0.380)
H26: at (0.425, -3.914, -1.512)
H27: at (-1.797, -2.843, -1.738)
H28: at (-2.524, -1.148, -0.104)
H29: at (-2.393, 1.850, 0.251)
H30: at (-1.178, 1.845, -1.837)

Angles: O1–C2–O3 122°, O1–C2–C4 126°, O3–C2–C4 111°, C2–C4–C5 111°, C2–C4–C16 112°, C5–C4–C16 112°, C4–C5–C6 122°, C5–C6–C7 123°, C6–C7–C8 111°, C6–C7–C15 111°, C8–C7–C15 111°, C7–C8–C9 113°, C8–C9–C10 121°, C8–C9–C14 121°, C10–C9–C14 118°, C9–C10–C11 121°, C10–C11–C12 120°, C11–C12–C13 120°, C12–C13–C14 120°, C9–C14–C13 121°, C7–C15–C16 123°, C4–C16–C15 122°

CC(=O)NN(Br)C(=O)O:

C1: at (-1.247, 1.891, -0.779)
C2: at (-0.153, 0.912, -0.454)
O3: at (0.806, 0.699, -1.156)
N4: at (-0.335, 0.226, 0.729)
N5: at (0.544, -0.735, 1.120)
Br6: at (2.154, -0.055, 1.843)
C7: at (0.636, -1.825, 0.239)
O8: at (-0.253, -2.137, -0.502)
O9: at (1.768, -2.508, 0.420)
H10: at (-1.861, 2.137, 0.084)
H11: at (-0.797, 2.793, -1.181)
H12: at (-1.879, 1.449, -1.547)
H13: at (-1.094, 0.416, 1.357)
H14: at (1.711, -3.265, -0.173)

Angles: C1–C2–O3 125°, C1–C2–N4 114°, O3–C2–N4 121°, C2–N4–N5 121°, N4–N5–Br6 114°, N4–N5–C7 114°, Br6–N5–C7 118°, N5–C7–O8 123°, N5–C7–O9 112°, O8–C7–O9 125°

C=C/C(C)=C/N:

C1: at (2.235, 0.777, -0.627)
C2: at (0.936, 0.655, -0.937)
C3: at (-0.072, 0.006, -0.115)
C4: at (0.350, -0.609, 1.185)
C5: at (-1.343, -0.015, -0.563)
N6: at (-2.432, -0.633, 0.041)
H7: at (2.642, 0.383, 0.293)
H8: at (2.918, 1.277, -1.297)
H9: at (0.584, 1.072, -1.875)
H10: at (0.731, 0.148, 1.872)
H11: at (-0.462, -1.136, 1.683)
H12: at (1.150, -1.332, 1.023)
H13: at (-1.568, 0.434, -1.522)
H14: at (-2.347, -0.795, 1.030)
H15: at (-3.322, -0.231, -0.194)

Angles: C1–C2–C3 126°, C2–C3–C4 119°, C2–C3–C5 118°, C4–C3–C5 123°, C3–C5–N6 127°